## Computed enthalpies of homolysis (isolated molecules, 298.15 K, from a machine-learned potential, ±0.5 kcal/mol)

### C#CC1CCN(C2CC2)C(=O)C1

bond	radicals formed	enthalpy of homolysis (kcal/mol)
C-H	[C]#CC1CCN(C2CC2)C(=O)C1 + [H] (hydrogen atom)	133.2
C-C	[C]#C + O=C1C[CH]CCN1C1CC1	123.5
C-H	C#CC1CCN(C2[CH]C2)C(=O)C1 + [H] (hydrogen atom)	109.1
C-H	C#CC1CCN([C]2CC2)C(=O)C1 + [H] (hydrogen atom)	102.0
C-N	C#CC1CC[N]C(=O)C1 + [CH]1CC1	101.3
C-H	C#CC1[CH]CN(C2CC2)C(=O)C1 + [H] (hydrogen atom)	100.5
C-H	C#CC1[CH]C(=O)N(C2CC2)CC1 + [H] (hydrogen atom)	95.0
C-H	C#CC1C[CH]N(C2CC2)C(=O)C1 + [H] (hydrogen atom)	91.3
C-H	C#C[C]1CCN(C2CC2)C(=O)C1 + [H] (hydrogen atom)	87.1

### C#CC1CCN(C=O)C(=O)C1

bond	radicals formed	enthalpy of homolysis (kcal/mol)
C-H	[C]#CC1CCN(C=O)C(=O)C1 + [H] (hydrogen atom)	133.6
C-C	[C]#C + O=CN1CC[CH]CC1=O	122.3
C-H	C#CC1[CH]CN(C=O)C(=O)C1 + [H] (hydrogen atom)	101.0
C-N	C#CC1CC[N]C(=O)C1 + [CH]=O (formyl radical)	99.6
C-H	C#CC1CCN([C]=O)C(=O)C1 + [H] (hydrogen atom)	97.1
C-H	C#CC1[CH]C(=O)N(C=O)CC1 + [H] (hydrogen atom)	93.9
C-H	C#CC1C[CH]N(C=O)C(=O)C1 + [H] (hydrogen atom)	93.6
C-H	C#C[C]1CCN(C=O)C(=O)C1 + [H] (hydrogen atom)	87.4

### C#CC1CCN(CO)C(=O)C1

bond	radicals formed	enthalpy of homolysis (kcal/mol)
C-H	[C]#CC1CCN(CO)C(=O)C1 + [H] (hydrogen atom)	133.5
C-C	[C]#C + O=C1C[CH]CCN1CO	123.6
O-H	C#CC1CCN(C[O])C(=O)C1 + [H] (hydrogen atom)	107.1
C-H	C#CC1[CH]CN(CO)C(=O)C1 + [H] (hydrogen atom)	100.6
C-N	C#CC1CC[N]C(=O)C1 + [CH2]O	95.8
C-H	C#CC1[CH]C(=O)N(CO)CC1 + [H] (hydrogen atom)	95.2
C-O	C#CC1CCN([CH2])C(=O)C1 + [OH] (hydroxyl radical)	92.9
C-H	C#CC1CCN([CH]O)C(=O)C1 + [H] (hydrogen atom)	92.5
C-H	C#CC1C[CH]N(CO)C(=O)C1 + [H] (hydrogen atom)	91.4
C-H	C#C[C]1CCN(CO)C(=O)C1 + [H] (hydrogen atom)	87.4

### C#CC1CCN(Cc2ccccc2)C(=O)C1

bond	radicals formed	enthalpy of homolysis (kcal/mol)
C-H	[C]#CC1CCN(Cc2ccccc2)C(=O)C1 + [H] (hydrogen atom)	133.3
C-C	[C]#C + O=C1C[CH]CCN1Cc1ccccc1	123.9
C-H	C#CC1CCN(Cc2cc[c]cc2)C(=O)C1 + [H] (hydrogen atom)	112.7
C-H	C#CC1CCN(Cc2[c]cccc2)C(=O)C1 + [H] (hydrogen atom)	112.5
C-H	C#CC1CCN(Cc2c[c]ccc2)C(=O)C1 + [H] (hydrogen atom)	112.5
C-H	C#CC1[CH]CN(Cc2ccccc2)C(=O)C1 + [H] (hydrogen atom)	100.6
C-C	C#CC1CCN([CH2])C(=O)C1 + [c]1ccccc1 (phenyl radical)	97.2
C-H	C#CC1[CH]C(=O)N(Cc2ccccc2)CC1 + [H] (hydrogen atom)	95.7
C-H	C#CC1C[CH]N(Cc2ccccc2)C(=O)C1 + [H] (hydrogen atom)	91.5
C-H	C#CC1CCN([CH]c2ccccc2)C(=O)C1 + [H] (hydrogen atom)	88.5
C-H	C#C[C]1CCN(Cc2ccccc2)C(=O)C1 + [H] (hydrogen atom)	87.4
C-N	C#CC1CC[N]C(=O)C1 + [CH2]c1ccccc1 (benzyl radical)	82.4

### C#CC1CCN(Cl)C(=O)C1

bond	radicals formed	enthalpy of homolysis (kcal/mol)
C-H	[C]#CC1CCN(Cl)C(=O)C1 + [H] (hydrogen atom)	133.4
C-C	[C]#C + O=C1C[CH]CCN1Cl	123.4
C-H	C#CC1[CH]CN(Cl)C(=O)C1 + [H] (hydrogen atom)	101.2
C-H	C#CC1[CH]C(=O)N(Cl)CC1 + [H] (hydrogen atom)	95.7
C-H	C#CC1C[CH]N(Cl)C(=O)C1 + [H] (hydrogen atom)	93.1
C-H	C#C[C]1CCN(Cl)C(=O)C1 + [H] (hydrogen atom)	87.5
Cl-N	C#CC1CC[N]C(=O)C1 + [Cl] (chlorine atom)	63.2

### C#CC1CCN(F)C(=O)C1

bond	radicals formed	enthalpy of homolysis (kcal/mol)
C-H	[C]#CC1CCN(F)C(=O)C1 + [H] (hydrogen atom)	133.6
C-C	[C]#C + O=C1C[CH]CCN1F	123.3
C-H	C#CC1[CH]CN(F)C(=O)C1 + [H] (hydrogen atom)	101.8
C-H	C#CC1[CH]C(=O)N(F)CC1 + [H] (hydrogen atom)	96.2
C-H	C#CC1C[CH]N(F)C(=O)C1 + [H] (hydrogen atom)	94.7
C-H	C#C[C]1CCN(F)C(=O)C1 + [H] (hydrogen atom)	87.6
F-N	C#CC1CC[N]C(=O)C1 + [F] (fluorine atom)	71.8

### C#CC1CCN(N)C(=O)C1

bond	radicals formed	enthalpy of homolysis (kcal/mol)
C-H	[C]#CC1CCN(N)C(=O)C1 + [H] (hydrogen atom)	133.3
C-C	[C]#C + NN1CC[CH]CC1=O	123.5
C-H	C#CC1[CH]CN(N)C(=O)C1 + [H] (hydrogen atom)	100.9
C-H	C#CC1[CH]C(=O)N(N)CC1 + [H] (hydrogen atom)	95.3
C-H	C#CC1C[CH]N(N)C(=O)C1 + [H] (hydrogen atom)	92.0
C-H	C#C[C]1CCN(N)C(=O)C1 + [H] (hydrogen atom)	87.3
N-H	C#CC1CCN([NH])C(=O)C1 + [H] (hydrogen atom)	83.0
N-N	C#CC1CC[N]C(=O)C1 + [NH2] (amino radical)	75.8

### C#CC1CCN(NC(C)=O)C(=O)C1

bond	radicals formed	enthalpy of homolysis (kcal/mol)
C-H	[C]#CC1CCN(NC(C)=O)C(=O)C1 + [H] (hydrogen atom)	133.4
C-C	[C]#C + CC(=O)NN1CC[CH]CC1=O	124.0
C-H	C#CC1[CH]CN(NC(C)=O)C(=O)C1 + [H] (hydrogen atom)	101.0
C-H	C#CC1CCN(NC([CH2])=O)C(=O)C1 + [H] (hydrogen atom)	98.3
N-H	C#CC1CCN([N]C(C)=O)C(=O)C1 + [H] (hydrogen atom)	96.2
C-H	C#CC1[CH]C(=O)N(NC(C)=O)CC1 + [H] (hydrogen atom)	95.4
C-H	C#CC1C[CH]N(NC(C)=O)C(=O)C1 + [H] (hydrogen atom)	93.3
C-C	C#CC1CCN(N[C]=O)C(=O)C1 + [CH3] (methyl radical)	89.6
C-H	C#C[C]1CCN(NC(C)=O)C(=O)C1 + [H] (hydrogen atom)	87.6
N-N	C#CC1CC[N]C(=O)C1 + CC([NH])=O	82.3
C-N	C#CC1CCN([NH])C(=O)C1 + C[C]=O (acetyl radical)	76.0